**Bond dissociation enthalpies of CN(C)CSCCl, calculated (isolated molecules, 298.15 K, ±0.4 kcal/mol)**

bond	radicals formed	bond dissociation enthalpy (kcal/mol)
C-H	[CH2]N(C)CSCCl + [H] (hydrogen atom)	94.6
C-H	CN(C)CS[CH]Cl + [H] (hydrogen atom)	94.1
C-H	CN(C)[CH]SCCl + [H] (hydrogen atom)	89.5
C-N	[CH3] (methyl radical) + C[N]CSCCl	79.8
C-Cl	[CH2]SCN(C)C + [Cl] (chlorine atom)	76.4
C-N	C[N]C + [CH2]SCCl	75.3
C-S	CN(C)C[S] + [CH2]Cl	71.2
C-S	[CH2]N(C)C + [S]CCl	69.0